## Bond dissociation enthalpy by substituent, computed (gas phase, 298.15 K, ±2 kJ/mol)

substituent      molecule                 product                           bond dissociation enthalpy (kJ/mol)
fluoro           COC(=O)COCF              [CH2]C(=O)OC + [O]CF              325
methylthio       COC(=O)COCSC             [CH2]C(=O)OC + CSC[O]             329
cyclopropyl      COC(=O)COCC1CC1          [CH2]C(=O)OC + [O]CC1CC1          330
acetyl           COC(=O)COCC(C)=O         [CH2]C(=O)OC + CC(=O)C[O]         330
acetoxy          COC(=O)COCOC(C)=O        [CH2]C(=O)OC + CC(=O)OC[O]        330
tert-butyl       COC(=O)COCC(C)(C)C       [CH2]C(=O)OC + CC(C)(C)C[O]       331
methoxy          COCOCC(=O)OC             COC[O] + [CH2]C(=O)OC             331
dimethylamino    COC(=O)COCN(C)C          [CH2]C(=O)OC + CN(C)C[O]          331
amino            COC(=O)COCN              [CH2]C(=O)OC + NC[O]              331
H                COCC(=O)OC               C[O] + [CH2]C(=O)OC               331
isopropyl        COC(=O)COCC(C)C          [CH2]C(=O)OC + CC(C)C[O]          332
carbamoyl        COC(=O)COCC(N)=O         [CH2]C(=O)OC + NC(=O)C[O]         332
ethyl            CCCOCC(=O)OC             CCC[O] + [CH2]C(=O)OC             333
methyl           CCOCC(=O)OC              CC[O] + [CH2]C(=O)OC              333
formyl           COC(=O)COCC=O            [CH2]C(=O)OC + [O]CC=O            333
hydroxy          COC(=O)COCO              [CH2]C(=O)OC + [O]CO              333
ethynyl          C#CCOCC(=O)OC            C#CC[O] + [CH2]C(=O)OC            333
benzyl           COC(=O)COCCc1ccccc1      [CH2]C(=O)OC + [O]CCc1ccccc1      333
chloro           COC(=O)COCCl             [CH2]C(=O)OC + [O]CCl             334
phenyl           COC(=O)COCc1ccccc1       [CH2]C(=O)OC + [O]Cc1ccccc1       334
vinyl            C=CCOCC(=O)OC            C=CC[O] + [CH2]C(=O)OC            334
aminomethyl      COC(=O)COCCN             [CH2]C(=O)OC + NCC[O]             334
4-cyanophenyl    COC(=O)COCc1ccc(C#N)cc1  [CH2]C(=O)OC + N#Cc1ccc(C[O])cc1  334
mercapto         COC(=O)COCS              [CH2]C(=O)OC + [O]CS              335
phenoxy          COC(=O)COCOc1ccccc1      [CH2]C(=O)OC + [O]COc1ccccc1      335
bromo            COC(=O)COCBr             [CH2]C(=O)OC + [O]CBr             335
acetamido        COC(=O)COCNC(C)=O        [CH2]C(=O)OC + CC(=O)NC[O]        335
trifluoromethyl  COC(=O)COCC(F)(F)F       [CH2]C(=O)OC + [O]CC(F)(F)F       337
2-furyl          COC(=O)COCc1ccco1        [CH2]C(=O)OC + [O]Cc1ccco1        337
hydroxymethyl    COC(=O)COCCO             [CH2]C(=O)OC + [O]CCO             338
carboxy          COC(=O)COCC(=O)O         [CH2]C(=O)OC + [O]CC(=O)O         339
nitro            COC(=O)COC[N+](=O)[O-]   [CH2]C(=O)OC + [O]C[N+](=O)[O-]   341
methoxycarbonyl  COC(=O)COCC(=O)OC        [CH2]C(=O)OC + COC(=O)C[O]        341
cyano            COC(=O)COCC#N            [CH2]C(=O)OC + N#CC[O]            345
methylsulfonyl   COC(=O)COCS(C)(=O)=O     [CH2]C(=O)OC + CS(=O)(=O)C[O]     347

substituent      molecule                  product                           bond dissociation enthalpy (kJ/mol)
acetyl           CC(=O)C(Br)CCB(O)O        CC(=O)[C](Br)CCB(O)O + [H]        356
4-chlorophenyl   OB(O)CCC(Br)c1ccc(Cl)cc1  OB(O)CC[C](Br)c1ccc(Cl)cc1 + [H]  367
mercapto         OB(O)CCC(S)Br             OB(O)CC[C](S)Br + [H]             389
chloromethyl     OB(O)CCC(Br)CCl           OB(O)CC[C](Br)CCl + [H]           402
H                OB(O)CCCBr                OB(O)CC[CH]Br + [H]               413
trifluoromethyl  OB(O)CCC(Br)C(F)(F)F      OB(O)CC[C](Br)C(F)(F)F + [H]      414

substituent    molecule                      product                               bond dissociation enthalpy (kJ/mol)
vinyl          C=CC(NC(=O)c1ccccc1)c1ccccc1  C=C[C](NC(=O)c1ccccc1)c1ccccc1 + [H]  325
formyl         O=CC(NC(=O)c1ccccc1)c1ccccc1  O=C[C](NC(=O)c1ccccc1)c1ccccc1 + [H]  327
ethynyl        C#CC(NC(=O)c1ccccc1)c1ccccc1  C#C[C](NC(=O)c1ccccc1)c1ccccc1 + [H]  330
amino          NC(NC(=O)c1ccccc1)c1ccccc1    N[C](NC(=O)c1ccccc1)c1ccccc1 + [H]    333
hydroxy        O=C(NC(O)c1ccccc1)c1ccccc1    O=C(N[C](O)c1ccccc1)c1ccccc1 + [H]    339
cyano          N#CC(NC(=O)c1ccccc1)c1ccccc1  N#C[C](NC(=O)c1ccccc1)c1ccccc1 + [H]  340
H              O=C(NCc1ccccc1)c1ccccc1       O=C(N[CH]c1ccccc1)c1ccccc1 + [H]      343
mercapto       O=C(NC(S)c1ccccc1)c1ccccc1    O=C(N[C](S)c1ccccc1)c1ccccc1 + [H]    348
hydroxymethyl  O=C(NC(CO)c1ccccc1)c1ccccc1   O=C(N[C](CO)c1ccccc1)c1ccccc1 + [H]   351
methylthio     CSC(NC(=O)c1ccccc1)c1ccccc1   CS[C](NC(=O)c1ccccc1)c1ccccc1 + [H]   353
methyl         CC(NC(=O)c1ccccc1)c1ccccc1    C[C](NC(=O)c1ccccc1)c1ccccc1 + [H]    353
ethyl          CCC(NC(=O)c1ccccc1)c1ccccc1   CC[C](NC(=O)c1ccccc1)c1ccccc1 + [H]   356
chloro         O=C(NC(Cl)c1ccccc1)c1ccccc1   O=C(N[C](Cl)c1ccccc1)c1ccccc1 + [H]   364
aminomethyl    NCC(NC(=O)c1ccccc1)c1ccccc1   NC[C](NC(=O)c1ccccc1)c1ccccc1 + [H]   366
methoxy        COC(NC(=O)c1ccccc1)c1ccccc1   CO[C](NC(=O)c1ccccc1)c1ccccc1 + [H]   367
bromo          O=C(NC(Br)c1ccccc1)c1ccccc1   O=C(N[C](Br)c1ccccc1)c1ccccc1 + [H]   371
fluoro         O=C(NC(F)c1ccccc1)c1ccccc1    O=C(N[C](F)c1ccccc1)c1ccccc1 + [H]    382